# Computed bonds broken and formed (isolated molecules, 298.15 K, bond dissociation enthalpies in kcal/mol, ±0.5 kcal/mol)

CN1C=CC=CC1 + hydrogen fluoride (F) -> FCN1C=CC=CC1 + hydrogen ([H][H]); broken C-H in CN1C=CC=CC1 90.2, F-H in hydrogen fluoride (F) 136.3; formed C-F in FCN1C=CC=CC1 105.6, H-H in hydrogen ([H][H]) 104.1; ΔH 226.5 - 209.7 = 16.8 kcal/mol

CON1C=CC=CC1 + hydrogen peroxide (OO) -> ON1C=CC=CC1 + methyl hydroperoxide (COO); broken N-O in CON1C=CC=CC1 32.0, O-O in hydrogen peroxide (OO) 50.1; formed N-O in ON1C=CC=CC1 39.6, O-O in methyl hydroperoxide (COO) 44.1; ΔH 82.1 - 83.7 = -1.6 kcal/mol